**Enthalpies of isomers (computed, gas phase, 298.15 K, ±0.3 kcal/mol)**

C12H23ClFN4O4P:

| isomer | ΔH relative to the lowest isomer listed (kcal/mol) |
| --- | --- |
| C[C@H](N(C)P(C)C)[C@@]1(Cl)C[C@](N(O)/C=N\O)([N+](=O)[O-])CC[C@H]1F | 0.0 |
| C[C@H](N(C)P(C)C)[C@]1(Cl)C[C@](N(O)/C=N\O)([N+](=O)[O-])CC[C@H]1F | 0.4 |
| C[C@H](N(C)P(C)C)[C@@]1(Cl)C[C@](N(O)/C=N/O)([N+](=O)[O-])CC[C@H]1F | 0.8 |
| C[C@H](N(C)P(C)C)[C@]1(Cl)C[C@](N(O)/C=N\O)([N+](=O)[O-])CC[C@@H]1F | 2.0 |

C11H20N4O3S2:

| isomer | ΔH relative to the lowest isomer listed (kcal/mol) |
| --- | --- |
| CN(c1cscn1)[C@]1(S(N)(=O)=O)CCCCC[C@H]1NO | 0.0 |
| CN(c1cscn1)[C@]1(S(N)(=O)=O)CCCCC[C@@H]1NO | 3.9 |

C10H10FNO:

| isomer | ΔH relative to the lowest isomer listed (kcal/mol) |
| --- | --- |
| NCC(=O)/C=C/c1ccc(F)cc1 | 0.0 |
| NCC(=O)/C=C\c1ccc(F)cc1 | 4.7 |